## Tautomers (calculated, gas phase, 298.15 K, ±1.9 kJ/mol)

tautomer A: tautomer B | ΔH (A to B) (kJ/mol) | ΔG (A to B) (kJ/mol) | B at equilibrium (%)
NC(=O)c1ccc(Cl)cc1: N=C(O)c1ccc(Cl)cc1 | 48 | 49 | <1